# Computed isomers (isolated molecules, 298.15 K)

## C10H12FNO2 (±0.2 kcal/mol)

isomer	relative enthalpy (kcal/mol)
C#C[C@H]1NO[C@H]2[C@H](C=O)[C@H](F)CC[C@H]21	0.0
C#C[C@H]1NO[C@H]2[C@@H](C=O)[C@H](F)CC[C@@H]21	2.5
C#C[C@H]1NO[C@H]2[C@H](C=O)[C@@H](F)CC[C@H]21	2.8
C#C[C@H]1NO[C@@H]2[C@H](C=O)[C@H](F)CC[C@H]21	3.7

## C9H16NOPS (±0.2 kcal/mol)

isomer	relative enthalpy (kcal/mol)
C=C[C@H](S/C=C\NC(C)=O)P(C)C	0.0
C=C[C@H](S/C=C/NC(C)=O)P(C)C	3.7

## C12H12S (±0.6 kcal/mol)

isomer	relative enthalpy (kcal/mol)
CSc1ccc2cccc(C)c2c1	0.0
Cc1ccc(-c2ccc(C)s2)cc1	3.8
CCc1ccc(-c2ccccc2)s1	6.3
C#Cc1cccc(/C=C/CSC)c1	57.5
CC#C/C=C\[C@H]1C[C@@H]1c1cccs1	77.4

## C7H11NO (±0.4 kcal/mol)

isomer	relative enthalpy (kcal/mol)
C=CCN/C=C\C(C)=O	0.0
CCCO/C=C/CC#N	5.5
C=CN[C@H](C=C)C(C)=O	8.9
C=C[C@H](C=O)N/C=C/C	15.6
C=C/C=C/N[C@H](O)C=C	19.0
C=CC(C=C)N/C=C\O	27.7
C=CCN/C=C\[C@H]1CO1	39.1
C=CN[C@H](C=C)[C@@H]1CO1	39.2

## C5H9ClO2Si (±0.19 kcal/mol)

isomer	relative enthalpy (kcal/mol)
O=C(/C=C\[SiH3])OCCCl	0.0
O=C(/C=C/[SiH3])OCCCl	0.5

## C4H9N3O3 (±0.5 kcal/mol)

isomer	relative enthalpy (kcal/mol)
NC(=O)[C@H](N)C(=O)NCO	0.0
NCNC(=O)[C@H](N)C(=O)O	1.2
C[C@H](N)C(=O)NC[N+](=O)[O-]	75.4
CN(CN)C(=O)C[N+](=O)[O-]	88.7
N=C(C[N+](=O)[O-])OCCN	100.4